Conformers, calculated (gas phase, atoms numbered as in the SMILES, hydrogens last, from a machine-learned potential, ±0.004 eV)

**O=C(C[N+](=O)[O-])O/N=C/c1cccs1**

conformer  shape                                                                                        ΔE (eV)
1          O1-C2-C3-N4 121°; C2-C3-N4-O5 154°; O1-C2-O7-N8 177°; C2-O7-N8-C9 175°; N8-C9-C10-C11 -179°  0.000
2          O1-C2-C3-N4 0°; C2-C3-N4-O5 90°; O1-C2-O7-N8 180°; C2-O7-N8-C9 180°; N8-C9-C10-C11 -180°     0.010
3          O1-C2-C3-N4 -180°; C2-C3-N4-O5 90°; O1-C2-O7-N8 0°; C2-O7-N8-C9 179°; N8-C9-C10-C11 -180°    0.041
4          O1-C2-C3-N4 -7°; C2-C3-N4-O5 95°; O1-C2-O7-N8 -2°; C2-O7-N8-C9 177°; N8-C9-C10-C11 -180°     0.060
5          O1-C2-C3-N4 0°; C2-C3-N4-O5 -90°; O1-C2-O7-N8 180°; C2-O7-N8-C9 -179°; N8-C9-C10-C11 0°      0.077

**O=C(C[N+](=O)[O-])O/N=C\c1cccs1**

conformer  shape                                                                                      ΔE (eV)
1          O1-C2-C3-N4 0°; C2-C3-N4-O5 -90°; O1-C2-O7-N8 180°; C2-O7-N8-C9 180°; N8-C9-C10-C11 -179°  0.000
2          O1-C2-C3-N4 -158°; C2-C3-N4-O5 70°; O1-C2-O7-N8 -1°; C2-O7-N8-C9 176°; N8-C9-C10-C11 179°  0.029
3          O1-C2-C3-N4 0°; C2-C3-N4-O5 -91°; O1-C2-O7-N8 180°; C2-O7-N8-C9 -180°; N8-C9-C10-C11 0°    0.045
4          O1-C2-C3-N4 2°; C2-C3-N4-O5 86°; O1-C2-O7-N8 -1°; C2-O7-N8-C9 179°; N8-C9-C10-C11 -180°    0.058

**O=C(C[SiH3])O/N=C\Cc1ccccc1**

conformer  shape                                                                                         ΔE (eV)
1          O1-C2-C3-Si4 94°; O1-C2-O5-N6 -179°; C2-O5-N6-C7 178°; N6-C7-C8-C9 -101°; C7-C8-C9-C10 -106°  0.000
2          O1-C2-C3-Si4 -94°; O1-C2-O5-N6 179°; C2-O5-N6-C7 -178°; N6-C7-C8-C9 101°; C7-C8-C9-C10 113°   0.001
3          O1-C2-C3-Si4 -96°; O1-C2-O5-N6 -180°; C2-O5-N6-C7 -174°; N6-C7-C8-C9 104°; C7-C8-C9-C10 -67°  0.003
4          O1-C2-C3-Si4 96°; O1-C2-O5-N6 179°; C2-O5-N6-C7 179°; N6-C7-C8-C9 93°; C7-C8-C9-C10 93°       0.004
5          O1-C2-C3-Si4 95°; O1-C2-O5-N6 179°; C2-O5-N6-C7 177°; N6-C7-C8-C9 98°; C7-C8-C9-C10 103°      0.004

**O=C(C[SiH3])O/N=C/F**

conformer  shape                                                  ΔE (eV)
1          O1-C2-C3-Si4 94°; O1-C2-O5-N6 -180°; C2-O5-N6-C7 179°  0.000
2          O1-C2-C3-Si4 84°; O1-C2-O5-N6 -1°; C2-O5-N6-C7 180°    0.001
3          O1-C2-C3-Si4 0°; O1-C2-O5-N6 0°; C2-O5-N6-C7 180°      0.040
4          O1-C2-C3-Si4 0°; O1-C2-O5-N6 180°; C2-O5-N6-C7 180°    0.044

**O=C(C[SiH3])O/N=C/S**

conformer  shape                                                                      ΔE (eV)
1          O1-C2-C3-Si4 85°; O1-C2-O5-N6 -2°; C2-O5-N6-C7 179°; N6-C7-S8-H15 0°       0.000
2          O1-C2-C3-Si4 -94°; O1-C2-O5-N6 178°; C2-O5-N6-C7 -179°; N6-C7-S8-H15 -1°   0.013
3          O1-C2-C3-Si4 0°; O1-C2-O5-N6 0°; C2-O5-N6-C7 -179°; N6-C7-S8-H15 0°        0.038
4          O1-C2-C3-Si4 94°; O1-C2-O5-N6 -179°; C2-O5-N6-C7 179°; N6-C7-S8-H15 -179°  0.050

**O=C(C[SiH3])O/N=C\S**

conformer  shape                                                                       ΔE (eV)
1          O1-C2-C3-Si4 93°; O1-C2-O5-N6 -179°; C2-O5-N6-C7 179°; N6-C7-S8-H15 0°      0.000
2          O1-C2-C3-Si4 88°; O1-C2-O5-N6 -2°; C2-O5-N6-C7 179°; N6-C7-S8-H15 -180°     0.037
3          O1-C2-C3-Si4 87°; O1-C2-O5-N6 0°; C2-O5-N6-C7 -179°; N6-C7-S8-H15 2°        0.038
4          O1-C2-C3-Si4 -94°; O1-C2-O5-N6 180°; C2-O5-N6-C7 -179°; N6-C7-S8-H15 -180°  0.041
5          O1-C2-C3-Si4 0°; O1-C2-O5-N6 -180°; C2-O5-N6-C7 180°; N6-C7-S8-H15 0°       0.045